Boat cut from table salt, Na17Cl17, computed

Root-mean-square spreads of the atoms along three axes (Å): as cut 4.4 × 3.7 × 1.4, relaxed 4.0 × 2.5 × 1.5

Energy released: 6.7 eV, ±2%